Interaction energies, computed (gas phase, molecules kept rigid in the shapes that they have in contact, zero with the same shapes far apart, ±0.4 kJ/mol)

COC(=N)CCl and CSC, C···S:

distance (Å),energy (kJ/mol)
2.96,-9
3.16,-17
3.36,-19
3.56,-18
3.76,-16
4.06,-12
4.36,-9
4.86,-6
5.36,-4
6.36,-1
7.36,-1
9.36,0

C[C@@H](Br)CF and Oc1ccccc1, F···H:

distance (Å),energy (kJ/mol)
1.62,-11
1.82,-24
2.02,-27
2.22,-25
2.42,-22
2.72,-17
3.02,-13
3.52,-8
4.02,-5
5.02,-2
6.02,-1
8.02,0

c1ccsc1 and CS(C)(=O)=O, S···S:

distance (Å),energy (kJ/mol)
3.77,-12
3.97,-20
4.17,-21
4.37,-20
4.57,-18
4.87,-15
5.17,-11
5.67,-7
6.17,-5
7.17,-2
8.17,-1
10.17,0

C[NH3+] and C, H···C:

distance (Å),energy (kJ/mol)
1.80,-8
2.00,-19
2.20,-21
2.40,-20
2.60,-17
2.90,-13
3.20,-10
3.70,-6
4.20,-4
5.20,-2
6.20,-1
8.20,0